Calculated bond lengths and angles (gas phase, atoms numbered as in the SMILES, hydrogens last):

CN[C@@](C(C)=O)(N(CC#N)[C@@H]1CNC[C@H](Br)C1)[P@](C)COC

| bond | length (Å) |
| --- | --- |
| C1-N2 | 1.453 |
| N2-C3 | 1.453 |
| C3-C4 | 1.532 |
| C4-C5 | 1.507 |
| C4=O6 | 1.215 |
| C3-N7 | 1.452 |
| N7-C8 | 1.447 |
| C8-C9 | 1.478 |
| C9#N10 | 1.157 |
| N7-C11 | 1.463 |
| C11-C12 | 1.532 |
| C12-N13 | 1.456 |
| N13-C14 | 1.455 |
| C14-C15 | 1.520 |
| C15-Br16 | 1.956 |
| C15-C17 | 1.517 |
| C3-P18 | 1.925 |
| P18-C19 | 1.836 |
| P18-C20 | 1.850 |
| C20-O21 | 1.412 |
| O21-C22 | 1.412 |
| C17-C11 | 1.537 |

| angle | value (degrees) |
| --- | --- |
| C1-N2-C3 | 117.6 |
| N2-C3-C4 | 106.8 |
| N2-C3-N7 | 112.4 |
| N2-C3-P18 | 110.7 |
| C4-C3-N7 | 109.8 |
| C4-C3-P18 | 106.5 |
| N7-C3-P18 | 110.4 |
| C3-C4-C5 | 119.4 |
| C3-C4-O6 | 119.8 |
| C5-C4-O6 | 120.8 |
| C3-N7-C8 | 121.4 |
| C3-N7-C11 | 115.9 |
| C8-N7-C11 | 116.1 |
| N7-C8-C9 | 111.5 |

FC(F)(F)OCCCCc1ccccc1

| bond | length (Å) |
| --- | --- |
| F1-C2 | 1.322 |
| C2-F3 | 1.340 |
| C2-F4 | 1.340 |
| C2-O5 | 1.333 |
| O5-C6 | 1.444 |
| C6-C7 | 1.508 |
| C7-C8 | 1.522 |
| C8-C9 | 1.530 |
| C9-C10 | 1.505 |
| C10:C11 | 1.396 |
| C11:C12 | 1.389 |
| C12:C13 | 1.392 |
| C13:C14 | 1.389 |
| C14:C15 | 1.392 |
| C15:C10 | 1.394 |

| angle | value (degrees) |
| --- | --- |
| F1-C2-F3 | 108.2 |
| F1-C2-F4 | 108.1 |
| F1-C2-O5 | 108.5 |
| F3-C2-F4 | 106.3 |
| F3-C2-O5 | 112.8 |
| F4-C2-O5 | 112.7 |
| C2-O5-C6 | 115.3 |
| O5-C6-C7 | 107.3 |
| C6-C7-C8 | 112.9 |
| C7-C8-C9 | 112.7 |
| C8-C9-C10 | 112.8 |
| C9-C10-C11 | 120.2 |
| C9-C10-C15 | 121.4 |
| C11-C10-C15 | 118.4 |